**Deprotonation enthalpies (calculated, isolated molecules, 298.15 K, from a machine-learned potential, ±0.5 kcal/mol)**

**CS(=O)(=O)Oc1ccc(C2CC2)o1**

| ion formed | atom | deprotonation enthalpy (kcal/mol) |
| --- | --- | --- |
| [CH2-]S(=O)(=O)Oc1ccc(C2CC2)o1 | C | 352.4 |

**CS(=O)(=O)Oc1ccc(S)o1**

| ion formed | atom | deprotonation enthalpy (kcal/mol) |
| --- | --- | --- |
| CS(=O)(=O)Oc1ccc([S-])o1 | S | 326.1 |
| [CH2-]S(=O)(=O)Oc1ccc(S)o1 | C | 347.7 |

**CS(=O)(=O)c1ccc(C(=O)OO)o1**

| ion formed | atom | deprotonation enthalpy (kcal/mol) |
| --- | --- | --- |
| CS(=O)(=O)c1ccc(C(=O)O[O-])o1 | O | 345.9 |
| [CH2-]S(=O)(=O)c1ccc(C(=O)OO)o1 | C | 350.1 |

**CS(=O)(=O)c1ccc(CC#N)o1**

| ion formed | atom | deprotonation enthalpy (kcal/mol) |
| --- | --- | --- |
| CS(=O)(=O)c1ccc([CH-]C#N)o1 | C | 334.3 |
| [CH2-]S(=O)(=O)c1ccc(CC#N)o1 | C | 355.5 |

**CS(=O)(=O)c1ccc(CCO)o1**

| ion formed | atom | deprotonation enthalpy (kcal/mol) |
| --- | --- | --- |
| [CH2-]S(=O)(=O)c1ccc(CCO)o1 | C | 358.6 |
| CS(=O)(=O)c1ccc(CC[O-])o1 | O | 361.8 |

**CS(=O)(=O)c1ccc(Cc2ccccc2)o1**

| ion formed | atom | deprotonation enthalpy (kcal/mol) |
| --- | --- | --- |
| [CH2-]S(=O)(=O)c1ccc(Cc2ccccc2)o1 | C | 361.8 |

**CS(=O)(=O)c1ccc(N)o1**

| ion formed | atom | deprotonation enthalpy (kcal/mol) |
| --- | --- | --- |
| CS(=O)(=O)c1ccc([NH-])o1 | N | 342.3 |
| [CH2-]S(=O)(=O)c1ccc(N)o1 | C | 363.5 |

**CS(=O)(=O)c1ccc(OS(=O)(=O)O)o1**

| ion formed | atom | deprotonation enthalpy (kcal/mol) |
| --- | --- | --- |
| CS(=O)(=O)c1ccc(OS(=O)(=O)[O-])o1 | O | 293.2 |
| [CH2-]S(=O)(=O)c1ccc(OS(=O)(=O)O)o1 | C | 348.8 |

**CS(=O)(=O)c1ccc([N+](=O)[O-])o1**

| ion formed | atom | deprotonation enthalpy (kcal/mol) |
| --- | --- | --- |
| [CH2-]S(=O)(=O)c1ccc([N+](=O)[O-])o1 | C | 347.7 |

**CS(=O)(=O)c1ccco1 (2-methylsulfonylfuran)**

| ion formed | atom | deprotonation enthalpy (kcal/mol) |
| --- | --- | --- |
| [CH2-]S(=O)(=O)c1ccco1 | C | 362.0 |

**CS(=O)c1ccc(-c2ccc([N+](=O)[O-])cc2)o1**

| ion formed | atom | deprotonation enthalpy (kcal/mol) |
| --- | --- | --- |
| [CH2-]S(=O)c1ccc(-c2ccc([N+](=O)[O-])cc2)o1 | C | 359.8 |